# Conformers of Cc1ccc(C2=C[C@@H](C=O)C2)cc1, computed (gas phase, atoms numbered as in the SMILES, hydrogens last, machine-learned potential, ±0.1 kcal/mol)

conformer: shape | energy above the lowest (kcal/mol)
- 1: C4-C5-C6-C7 180°; C7-C8-C9-O10 -128° | 0.00
- 2: C4-C5-C6-C7 -3°; C7-C8-C9-O10 -127° | 0.04